Tautomeric equilibria (calculated, gas phase, 298.15 K, ±0.3 to 0.8 kcal/mol)

tautomer A	tautomer B	ΔH (A to B) (kcal/mol)	ΔG (A to B) (kcal/mol)
NC(C=CO)CCc1ccccc1	NC(CC=O)CCc1ccccc1	-5.4	-6.1
NC(C=CO)CCl	NC(CCl)CC=O	-7.0	-7.4
NCC(N)C=CO	NCC(N)CC=O	-6.3	-6.8
NCCC(N)C=CO	NCCC(N)CC=O	-5.5	-5.8
Nc1ccc(CC(C=CO)C2CCC2)cc1	Nc1ccc(CC(CC=O)C2CCC2)cc1	-8.7	-8.7
Nc1ccc(CC(Cl)C=CO)cc1	Nc1ccc(CC(Cl)CC=O)cc1	-8.3	-8.3
O=[N+]([O-])c1ccc(C(C=CO)CC(F)(F)F)cc1	O=CCC(CC(F)(F)F)c1ccc([N+](=O)[O-])cc1	-8.8	-8.6
OC=CC(CC1CC1)C(F)F	O=CCC(CC1CC1)C(F)F	-8.3	-7.8
OC=CC(CC1CC1)c1cccs1	O=CCC(CC1CC1)c1cccs1	-8.1	-8.6
OC=CC(CC1CCC1)c1ccco1	O=CCC(CC1CCC1)c1ccco1	-9.3	-9.2
OC=CC(CC1CCC1)c1ccncc1	O=CCC(CC1CCC1)c1ccncc1	-9.2	-9.1
[O-][N+](O)=C(C=CO)C=CO	O=CCC(CC=O)[N+](=O)[O-]	-17.6	-18.5
O=CCC(C=CO)=[N+]([O-])O	O=CCC(CC=O)[N+](=O)[O-]	-13.1	-13.8
O=CCC(CC=O)=[N+]([O-])O	O=CCC(CC=O)[N+](=O)[O-]	-11.4	-11.1
O=CCC(C=CO)[N+](=O)[O-]	O=CCC(CC=O)[N+](=O)[O-]	-6.3	-7.1